A molecule relaxed and distorted, calculated positions (Å). Atoms in the order of the SMILES, hydrogens last

C=C(C)/C=C/C=C\C=O

6.649 eV higher:
C1: at (-2.417, -1.939, -1.261)
C2: at (-1.240, -1.507, -0.426)
C3: at (-0.457, -2.258, 0.307)
C4: at (-0.766, 0.097, -0.762)
C5: at (0.265, 0.576, -0.076)
C6: at (0.701, 1.838, -0.233)
C7: at (1.692, 2.437, 0.427)
C8: at (2.546, 2.014, 1.356)
O9: at (3.326, 2.644, 2.012)
H10: at (-2.867, -2.824, -1.321)
H11: at (-2.848, -1.156, -2.121)
H12: at (-1.179, -3.251, 0.320)
H13: at (0.347, -2.369, 0.148)
H14: at (-0.718, -1.878, 1.353)
H15: at (-1.239, 0.575, -1.424)
H16: at (0.828, -0.108, 0.591)
H17: at (0.008, 2.497, -0.946)
H18: at (1.812, 3.466, 0.140)
H19: at (2.341, 0.971, 1.592)

Relaxed:
C1: at (-2.334, -1.781, -1.345)
C2: at (-1.300, -1.378, -0.588)
C3: at (-0.634, -2.298, 0.394)
C4: at (-0.809, -0.015, -0.720)
C5: at (0.216, 0.517, -0.023)
C6: at (0.627, 1.889, -0.229)
C7: at (1.629, 2.546, 0.393)
C8: at (2.499, 1.966, 1.417)
O9: at (3.389, 2.590, 1.957)
H10: at (-2.726, -2.785, -1.276)
H11: at (-2.803, -1.106, -2.047)
H12: at (-1.105, -3.277, 0.381)
H13: at (0.423, -2.420, 0.157)
H14: at (-0.698, -1.898, 1.407)
H15: at (-1.320, 0.610, -1.444)
H16: at (0.738, -0.089, 0.704)
H17: at (0.054, 2.433, -0.972)
H18: at (1.836, 3.579, 0.144)
H19: at (2.320, 0.915, 1.693)